Bond strengths, calculated (isolated molecules, 298.15 K, machine-learned potential, ±0.02 eV)

**O=C(CF)CC1CC1**

bond: radicals formed | bond dissociation enthalpy (eV)
- C-H: O=C(CF)CC1[CH]C1 + hydrogen atom, [H] | 4.719
- C-H: O=C(CF)C[C]1CC1 + hydrogen atom, [H] | 4.653
- C-F: [CH2]C(=O)CC1CC1 + fluorine atom, [F] | 4.538
- C-C: [CH2]C(=O)CF + [CH]1CC1 | 3.983
- C-H: O=C([CH]F)CC1CC1 + hydrogen atom, [H] | 3.954
- C-H: O=C([CH]C1CC1)CF + hydrogen atom, [H] | 3.763
- C-C: O=[C]CC1CC1 + [CH2]F | 3.605
- C-C: O=[C]CF + [CH2]C1CC1 | 3.574

**O=C(CF)CCc1ccccc1**

- C-H: O=C(CF)CCc1cc[c]cc1 + hydrogen atom, [H] | 4.894
- C-H: O=C(CF)CCc1c[c]ccc1 + hydrogen atom, [H] | 4.878
- C-H: O=C(CF)CCc1[c]cccc1 + hydrogen atom, [H] | 4.867
- C-F: [CH2]C(=O)CCc1ccccc1 + fluorine atom, [F] | 4.525
- C-C: [CH2]CC(=O)CF + phenyl radical, [c]1ccccc1 | 4.449
- C-H: O=C([CH]F)CCc1ccccc1 + hydrogen atom, [H] | 3.944
- C-H: O=C([CH]Cc1ccccc1)CF + hydrogen atom, [H] | 3.940
- C-H: O=C(CF)C[CH]c1ccccc1 + hydrogen atom, [H] | 3.820
- C-C: O=[C]CF + [CH2]Cc1ccccc1 | 3.739
- C-C: O=[C]CCc1ccccc1 + [CH2]F | 3.608
- C-C: [CH2]C(=O)CF + benzyl radical, [CH2]c1ccccc1 | 3.094

**O=C(CF)CCl**

- C-F: [CH2]C(=O)CCl + fluorine atom, [F] | 4.433
- C-H: O=C([CH]F)CCl + hydrogen atom, [H] | 3.933
- C-H: O=C([CH]Cl)CF + hydrogen atom, [H] | 3.840
- C-C: O=[C]CCl + [CH2]F | 3.551
- C-C: O=[C]CF + [CH2]Cl | 3.461
- C-Cl: [CH2]C(=O)CF + chlorine atom, [Cl] | 3.194

**O=C(CO)CB(O)O**

- B-O: O=C(CO)C[B]O + hydroxyl radical, [OH] | 6.534
- O-H: [O]B(O)CC(=O)CO + hydrogen atom, [H] | 5.062
- O-H: [O]CC(=O)CB(O)O + hydrogen atom, [H] | 4.664
- C-B: [CH2]C(=O)CO + O[B]O | 4.463
- C-H: O=C([CH]B(O)O)CO + hydrogen atom, [H] | 4.009
- C-O: [CH2]C(=O)CB(O)O + hydroxyl radical, [OH] | 3.906
- C-C: O=[C]CO + [CH2]B(O)O | 3.789
- C-C: O=[C]CB(O)O + [CH2]O | 3.644
- C-H: O=C([CH]O)CB(O)O + hydrogen atom, [H] | 3.488